Deprotonation enthalpies (calculated, gas phase, 298.15 K, machine-learned potential, ±2 kJ/mol)

**NCCOC(=O)C(N)C(N)=O**

| ion formed | atom | deprotonation enthalpy (kJ/mol) |
| --- | --- | --- |
| NCCOC(=O)[C-](N)C(N)=O | C | 1452 |
| [NH-]C(=O)C(N)C(=O)OCCN | N | 1455 |
| [NH-]C(C(N)=O)C(=O)OCCN | N | 1544 |

**NCCOC(=O)C(N)C1CC1**

| ion formed | atom | deprotonation enthalpy (kJ/mol) |
| --- | --- | --- |
| NCCOC(=O)[C-](N)C1CC1 | C | 1532 |
| [NH-]C(C(=O)OCCN)C1CC1 | N | 1615 |
| [NH-]CCOC(=O)C(N)C1CC1 | N | 1621 |

**NCCOC(=O)C(N)CO**

| ion formed | atom | deprotonation enthalpy (kJ/mol) |
| --- | --- | --- |
| NCCOC(=O)C(N)C[O-] | O | 1501 |
| NCCOC(=O)[C-](N)CO | C | 1518 |
| [NH-]C(CO)C(=O)OCCN | N | 1568 |

**NCCOC(=O)C(N)Cc1ccccc1**

| ion formed | atom | deprotonation enthalpy (kJ/mol) |
| --- | --- | --- |
| NCCOC(=O)[C-](N)Cc1ccccc1 | C | 1530 |
| [NH-]C(Cc1ccccc1)C(=O)OCCN | N | 1594 |
| [NH-]CCOC(=O)C(N)Cc1ccccc1 | N | 1621 |